## Bonds broken and formed, calculated (isolated molecules, 298.15 K, bond dissociation enthalpies in kJ/mol, ±2 kJ/mol)

CCCC=CC(C)=O + N (ammonia) → CN (methylamine) + CCC=CC(C)=O: ΔH 46.4 kJ/mol
  broken: C-C in CCCC=CC(C)=O 377.4, N-H in N (ammonia) 448.6
  formed: C-N in CN (methylamine) 352.4, C-H in CCC=CC(C)=O 427.2